Calculated electron affinities of radicals (gas phase, 298.15 K, ±0.02 eV)

| radical | anion | electron affinity (eV) |
| --- | --- | --- |
| CC(C)COC(=O)[N]CC(N)=O | CC(C)COC(=O)[N-]CC(N)=O | 3.221 |
| CC(C)COC(=O)N[CH]C(N)=O | CC(C)COC(=O)N[CH-]C(N)=O | 1.442 |
| CC(C)COC(=O)NCC([NH])=O | CC(C)COC(=O)NCC([NH-])=O | 3.386 |